# Tautomers, calculated (isolated molecules, 298.15 K, machine-learned potential, ±0.3 kcal/mol)

tautomer A	tautomer B	ΔH (A to B) (kcal/mol)	ΔG (A to B) (kcal/mol)	B at equilibrium (%)
COCC=C(O)Br	COCCC(=O)Br	-17.4	-18.1	>99
C#CCC(O)=NCF	C#CCC(=O)NCF	-14.9	-15.1	>99
C#CC=C(O)NCF	C#CCC(=O)NCF	-15.1	-15.4	>99
NC(O)=C(Cl)CO	NC(=O)C(Cl)CO	-22.8	-22.3	>99
N=C(O)C(Cl)CO	NC(=O)C(Cl)CO	-13.3	-13.6	>99
COCC=CS	COCCC=S	0.4	-0.1	53